## Conformers, calculated (isolated molecules, atoms numbered as in the SMILES, hydrogens last, from a machine-learned potential, ±0.004 eV)

### O=[N+]([O-])CB(O)O

conformer,shape,ΔE (eV)
1,O1-N2-C4-B5 -131°; N2-C4-B5-O6 157°; C4-B5-O6-H10 177°; C4-B5-O7-H11 -1°; hydrogen bond O7-H···O3 1.98 Å,0.000
2,O1-N2-C4-B5 58°; N2-C4-B5-O6 68°; C4-B5-O6-H10 -177°; C4-B5-O7-H11 6°,0.228
3,O1-N2-C4-B5 -88°; N2-C4-B5-O6 0°; C4-B5-O6-H10 179°; C4-B5-O7-H11 -180°,0.244

### O=[N+]([O-])CC1CCC1

conformer,shape,ΔE (eV)
1,O1-N2-C4-C5 81°; N2-C4-C5-C6 67°,0.000
2,O1-N2-C4-C5 -89°; N2-C4-C5-C6 -54°,0.004
3,O1-N2-C4-C5 75°; N2-C4-C5-C6 70°,0.020
4,O1-N2-C4-C5 89°; N2-C4-C5-C6 51°,0.055

### O=[N+]([O-])C[C@@H]1CO1

conformer,shape,ΔE (eV)
1,O1-N2-C4-C5 43°; N2-C4-C5-C6 147°,0.000
2,O1-N2-C4-C5 103°; N2-C4-C5-C6 -90°,0.005

### O=[N+]([O-])CCc1ccccc1

conformer,shape,ΔE (eV)
1,O1-N2-C4-C5 53°; N2-C4-C5-C6 63°; C4-C5-C6-C7 85°,0.000
2,O1-N2-C4-C5 88°; N2-C4-C5-C6 -180°; C4-C5-C6-C7 89°,0.012

### Br[C@@H]1CCC[C@@H](Br)N1

conformer,shape,ΔE (eV)
1,differs in other angles,0.000
2,Br1 on C2 axial; Br7 on C6 equatorial,0.153
3,differs in other angles,0.161

### Br[C@@H]1CCC[C@@H](C2CC2)N1

conformer,shape,ΔE (eV)
1,C5-C6-C7-C8 -158°,0.000
2,C5-C6-C7-C8 -24°,0.086
3,C5-C6-C7-C8 -25°; Br1 on C2 axial; C7 on C6 equatorial,0.115
4,C5-C6-C7-C8 91°; Br1 on C2 axial; C7 on C6 equatorial,0.140
5,C5-C6-C7-C8 -90°; Br1 on C2 equatorial; C7 on C6 axial,0.173